## Reaction thermochemistry (computed, isolated molecules, 298.15 K, ±0.6 kcal/mol)

reaction: reaction enthalpy (kcal/mol)
CN(C)CN=C=N + ClCl ⇌ CN(C)C(Cl)N=C=N + Cl: -33.8
CN(C)CN=C=N + ClCl ⇌ CN(CCl)CN=C=N + Cl: -32.3
CC#CCC(=O)CO ⇌ CC#CCC(=O)C=O + [H][H]: 24.8
CC#CCC(=O)CO + C ⇌ CC#CCC(C)=O + CO: 6.7
C1COC2OCCC2C1 + ClCl ⇌ ClC1CC2CCCOC2O1 + Cl: -32.8
C1COC2OCCC2C1 + ClCl ⇌ ClC12OCCCC1CCO2 + Cl: -34.6
CN(CS)C(=O)CCO + C ⇌ CCC(=O)N(C)CS + CO: 8.3
CN(CS)C(=O)CCO + C ⇌ CCCO + CN(C=O)CS: 9.9
C#CC#N + [H][H] ⇌ C=CC#N: -44.6
C#CC#N + C ⇌ C#CC + C#N: 3.5
NC(=O)CC(N)CF + C ⇌ CCF + NCCC(N)=O: 5.2
NC(=O)CC(N)CF + C ⇌ CC(N)=O + CC(N)CF: 4.2
CSCC#CCC(=O)O + CN ⇌ CNC(=O)CC#CCSC + O: -9.8
CSCC#CCC(=O)O + OO ⇌ CS(=O)CC#CCC(=O)O + O: -53.9
NCC1CC1C=O + C#N ⇌ N#CC(O)C1CC1CN: -12.5
NCC1CC1C=O + ClCl ⇌ NCC1C(Cl)C1C=O + Cl: -27.3
CS(=O)C1CCC1=O + CN ⇌ CN=C1CCC1S(C)=O + O: -2.1
CS(=O)C1CCC1=O + [H][H] ⇌ CS(=O)C1CCC1O: -14.7
NC(=O)c1ccsn1 + O[N+](=O)[O-] ⇌ NC(=O)c1nscc1[N+](=O)[O-] + O: -18.3
NC(=O)c1ccsn1 + O ⇌ N + O=C(O)c1ccsn1: 4.7
NCc1ccnc(S)n1 + ClCl ⇌ NCc1nc(S)ncc1Cl + Cl: -27.5
NCc1ccnc(S)n1 + ClCl ⇌ NC(Cl)c1ccnc(S)n1 + Cl: -33.5
C#CCC(=O)C=O + O ⇌ C#CCC(O)(O)C=O: -10.2
C#CCC(=O)C=O + ClCl ⇌ C#CC(Cl)C(=O)C=O + Cl: -22.2